## Geometry and vibrations (calculated, gas phase, Å, at the energy minimum)

### C=C/C=C\S[C@@H](N)C=C, C7H11NS

20
C=C/C=C\S[C@@H](N)C=C
H -1.9125 -0.5106 -0.7126
C 0.5607 0.6527 2.8398
C -0.0562 0.5731 -3.8649
H 0.0883 0.2650 4.8615
H -0.2005 -1.9636 0.7187
H -1.1120 0.7955 -3.8149
H -1.5049 0.8728 -1.4674
C 0.0901 -0.6099 2.3037
C 0.4934 0.9633 4.1410
C 0.5558 -0.1020 -2.8946
H 0.9756 1.3655 2.1371
H 0.4908 0.8974 -4.7376
C -0.1211 -0.5864 -1.6486
N -1.4809 -0.1368 -1.5472
H -0.1167 -1.6787 -1.6311
C 0.1855 -0.9951 1.0189
S 0.9784 -0.0838 -0.2454
H -0.3682 -1.3000 3.0031
H 0.8432 1.9151 4.5107
H 1.6112 -0.3332 -2.9702

Frequencies (harmonic, cm-1): 26, 58, 94, 122, 138, 191, 272, 306, 326, 352, 369, 398, 527, 628, 640, 648, 742, 784, 786, 888, 910, 924, 944, 955, 956, 1021, 1027, 1046, 1138, 1146, 1207, 1248, 1259, 1317, 1325, 1366, 1408, 1454, 1456, 1606, 1662, 1677, 1692, 3046, 3137, 3148, 3158, 3161, 3169, 3174, 3245, 3254, 3497, 3586
Zero-point energy: 4.501 eV
Entropy at 298.15 K (vibrations below 60 cm^-1 counted as 60): 429.3 J/(mol K)
Rotational constants (GHz): 3.937, 0.564, 0.550

### C=CC[C@@H](C=C)SC=C, C8H12S

21
C=CC[C@@H](C=C)SC=C
C -0.1735 -2.0529 -1.4980
C -0.6497 -2.2597 -2.7247
C 0.1858 -0.0050 -0.0945
H 1.2785 4.2460 0.5065
H 1.0274 -0.3803 -2.0428
H -0.4905 -2.6993 -0.6874
H 0.1542 4.3178 1.9773
C 0.6540 3.7298 1.2218
C 0.7761 -0.9504 -1.1472
H -0.7518 0.4111 -0.4659
H 0.8361 -1.1664 1.6475
C -0.0345 -0.6829 1.2160
C -1.2007 -0.6999 1.8610
H -0.3567 -1.6285 -3.5536
S 1.3777 1.3685 0.0903
H 1.7077 -1.3651 -0.7507
C 0.5073 2.4039 1.1996
H -1.3392 -3.0650 -2.9320
H -1.3095 -1.1986 2.8131
H -2.0756 -0.2162 1.4461
H -0.1234 1.8932 1.9177

Frequencies (harmonic, cm-1): 45, 68, 80, 96, 100, 131, 240, 280, 298, 312, 382, 427, 491, 604, 636, 662, 742, 819, 859, 907, 939, 940, 950, 959, 993, 1019, 1021, 1048, 1071, 1109, 1179, 1215, 1264, 1298, 1311, 1322, 1330, 1351, 1421, 1457, 1463, 1490, 1635, 1685, 1693, 3024, 3064, 3086, 3141, 3143, 3150, 3151, 3159, 3165, 3237, 3238, 3246
Zero-point energy: 4.782 eV
Entropy at 298.15 K (vibrations below 60 cm^-1 counted as 60): 440.2 J/(mol K)
Rotational constants (GHz): 2.333, 0.739, 0.615